A distorted molecule, calculated positions (Å) and forces (eV/Å, ±0.009). Atoms in the order of the SMILES, hydrogens last

## C#CCC(=O)/C=C/CCl

Energy above the relaxed shape: 0.933 eV

Positions:
C1 2.975 0.461 -1.234
C2 2.542 -0.158 -0.338
C3 1.908 -0.784 0.786
C4 0.424 -1.049 0.637
O5 -0.054 -2.203 0.914
C6 -0.514 0.115 0.159
C7 -1.731 -0.186 0.068
C8 -2.745 0.842 -0.352
Cl9 -2.076 2.468 -0.571
H10 3.266 0.918 -2.226
H11 2.099 -0.180 1.710
H12 2.386 -1.755 1.051
H13 0.024 0.996 0.029
H14 -2.127 -1.165 0.185
H15 -3.542 0.918 0.383
H16 -3.177 0.546 -1.372

Forces:
C1 1.759 2.597 -5.197
C2 -1.373 -1.320 2.400
C3 0.548 -1.044 1.882
C4 -2.527 -2.632 0.242
O5 1.749 3.912 -0.886
C6 6.202 -3.079 1.937
C7 -4.899 1.258 -1.306
C8 -0.709 -0.716 -1.431
Cl9 -0.028 0.152 0.026
H10 -0.373 -0.785 2.103
H11 -0.438 -0.141 -0.684
H12 -0.364 0.522 -0.442
H13 0.100 1.650 -0.397
H14 0.032 -0.754 0.347
H15 -0.091 -0.006 -0.134
H16 0.414 0.386 1.540